Proton affinities of CCc1cccc(C(=O)NCF)c1, calculated (isolated molecules, 298.15 K, ±0.02 eV):

| ion formed | atom | proton affinity (eV) |
| --- | --- | --- |
| CCc1cccc(C(=[OH+])NCF)c1 | O | 9.196 |